Calculated conformers (gas phase, atoms numbered as in the SMILES, hydrogens last, from a machine-learned potential, ±0.1 kcal/mol)

CP(C)BCCl:

| conformer | shape | relative energy (kcal/mol) |
| --- | --- | --- |
| 1 | C1-P2-B4-C5 35°; P2-B4-C5-Cl6 -101° | 0.00 |
| 2 | C1-P2-B4-C5 152°; P2-B4-C5-Cl6 135° | 1.01 |

CP(C)BCc1ccco1:

| conformer | shape | relative energy (kcal/mol) |
| --- | --- | --- |
| 1 | C1-P2-B4-C5 -37°; P2-B4-C5-C6 7°; B4-C5-C6-C7 108° | 0.00 |
| 2 | C1-P2-B4-C5 150°; P2-B4-C5-C6 -103°; B4-C5-C6-C7 -99° | 1.07 |
| 3 | C1-P2-B4-C5 -148°; P2-B4-C5-C6 102°; B4-C5-C6-C7 88° | 1.11 |
| 4 | C1-P2-B4-C5 33°; P2-B4-C5-C6 -106°; B4-C5-C6-C7 95° | 1.43 |
| 5 | C1-P2-B4-C5 153°; P2-B4-C5-C6 133°; B4-C5-C6-C7 -110° | 1.97 |

CP(C)BCc1cccs1:

| conformer | shape | relative energy (kcal/mol) |
| --- | --- | --- |
| 1 | C1-P2-B4-C5 -33°; P2-B4-C5-C6 113°; B4-C5-C6-C7 113° | 0.00 |
| 2 | C1-P2-B4-C5 33°; P2-B4-C5-C6 -102°; B4-C5-C6-C7 101° | 0.28 |
| 3 | C1-P2-B4-C5 148°; P2-B4-C5-C6 -110°; B4-C5-C6-C7 84° | 0.33 |
| 4 | C1-P2-B4-C5 -154°; P2-B4-C5-C6 -118°; B4-C5-C6-C7 77° | 1.38 |
| 5 | C1-P2-B4-C5 36°; P2-B4-C5-C6 123°; B4-C5-C6-C7 -107° | 1.42 |

CP(C)CBC(F)F:

| conformer | shape | relative energy (kcal/mol) |
| --- | --- | --- |
| 1 | C1-P2-C4-B5 -72°; P2-C4-B5-C6 -101°; C4-B5-C6-F7 137° | 0.00 |
| 2 | C1-P2-C4-B5 -170°; P2-C4-B5-C6 102°; C4-B5-C6-F7 0° | 0.79 |
| 3 | C1-P2-C4-B5 -169°; P2-C4-B5-C6 99°; C4-B5-C6-F7 128° | 1.11 |
| 4 | C1-P2-C4-B5 71°; P2-C4-B5-C6 100°; C4-B5-C6-F7 99° | 1.25 |
| 5 | C1-P2-C4-B5 178°; P2-C4-B5-C6 87°; C4-B5-C6-F7 88° | 1.63 |

CP(C)CBc1ccc([N+](=O)[O-])cc1:

| conformer | shape | relative energy (kcal/mol) |
| --- | --- | --- |
| 1 | C1-P2-C4-B5 -76°; P2-C4-B5-C6 102°; C4-B5-C6-C7 -172°; C8-C9-N10-O11 1° | 0.00 |
| 2 | C1-P2-C4-B5 -66°; P2-C4-B5-C6 -81°; C4-B5-C6-C7 -177°; C8-C9-N10-O11 0° | 0.02 |
| 3 | C1-P2-C4-B5 -53°; P2-C4-B5-C6 96°; C4-B5-C6-C7 -175°; C8-C9-N10-O11 178° | 0.22 |

CS(=O)(=O)BCB(O)O:

| conformer | shape | relative energy (kcal/mol) |
| --- | --- | --- |
| 1 | C1-S2-B5-C6 -159°; S2-B5-C6-B7 89°; B5-C6-B7-O8 116°; C6-B7-O8-H16 179°; C6-B7-O9-H17 3°; hydrogen bond O9-H···O4 1.85 Å | 0.00 |
| 2 | C1-S2-B5-C6 144°; S2-B5-C6-B7 53°; B5-C6-B7-O8 115°; C6-B7-O8-H16 180°; C6-B7-O9-H17 7°; hydrogen bond O9-H···O3 1.96 Å | 2.85 |
| 3 | C1-S2-B5-C6 19°; S2-B5-C6-B7 75°; B5-C6-B7-O8 79°; C6-B7-O8-H16 -178°; C6-B7-O9-H17 174° | 7.50 |